# Heats of reaction (calculated, gas phase, 298.15 K, ±0.8 kcal/mol)

{"reaction": "C=Cc1ccc(CN)nn1 + 1,3-butadiene, C=CC=C ⇌ NCc1ccc(C2CC=CCC2)nn1", "heat_of_reaction_kcal_per_mol": -38.2, "gibbs_energy_of_reaction_kcal_per_mol": -23.4}
{"reaction": "C=Cc1ccc(CN)nn1 + water, O ⇌ NCc1ccc(CCO)nn1", "heat_of_reaction_kcal_per_mol": -9.9, "gibbs_energy_of_reaction_kcal_per_mol": 1.8}
{"reaction": "C=Cc1ccc(CN)nn1 + nitric acid, O[N+](=O)[O-] ⇌ C=Cc1nnc(CN)cc1[N+](=O)[O-] + water, O", "heat_of_reaction_kcal_per_mol": -23.5, "gibbs_energy_of_reaction_kcal_per_mol": -22.1}
{"reaction": "C=Cc1ccc(CN)nn1 + hydrogen bromide, Br ⇌ NCc1ccc(CCBr)nn1", "heat_of_reaction_kcal_per_mol": -16.0, "gibbs_energy_of_reaction_kcal_per_mol": -5.0}
{"reaction": "FC(F)(F)c1ccc(-c2ccc[nH]2)cc1 + nitric acid, O[N+](=O)[O-] ⇌ O=[N+]([O-])c1cc(-c2ccc[nH]2)ccc1C(F)(F)F + water, O", "heat_of_reaction_kcal_per_mol": -22.5, "gibbs_energy_of_reaction_kcal_per_mol": -20.6}
{"reaction": "FC(F)(F)c1ccc(-c2ccc[nH]2)cc1 + chlorine, ClCl ⇌ FC(F)(F)c1ccc(-c2ccc[nH]2)cc1Cl + hydrogen chloride, Cl", "heat_of_reaction_kcal_per_mol": -26.3, "gibbs_energy_of_reaction_kcal_per_mol": -25.4}
{"reaction": "FC(F)(F)c1ccc(-c2ccc[nH]2)cc1 + nitric acid, O[N+](=O)[O-] ⇌ O=[N+]([O-])c1c[nH]c(-c2ccc(C(F)(F)F)cc2)c1 + water, O", "heat_of_reaction_kcal_per_mol": -30.0, "gibbs_energy_of_reaction_kcal_per_mol": -28.3}
{"reaction": "FC(F)(F)c1ccc(-c2ccc[nH]2)cc1 + chlorine, ClCl ⇌ FC(F)(F)c1ccc(-c2ccc[nH]2)c(Cl)c1 + hydrogen chloride, Cl", "heat_of_reaction_kcal_per_mol": -27.6, "gibbs_energy_of_reaction_kcal_per_mol": -26.7}